**Calculated dissociation curves of CC(C)(C)CCl and CS (methanethiol), Cl···C (isolated molecules, molecules kept rigid in the shapes that they have in contact, zero with the same shapes far apart, ±0.1 kcal/mol)**

distance (Å)  energy (kcal/mol)
3.40          -1.7
3.60          -3.1
3.80          -3.4
4.00          -3.2
4.20          -2.8
4.50          -2.2
4.80          -1.7
5.30          -1.0
5.80          -0.7
6.80          -0.3
7.80          -0.2
9.80          -0.1